## Calculated isomers (isolated molecules, 298.15 K)

### C10H19OP (±0.01 eV)

isomer: ΔH relative to the lowest isomer listed (eV)
C[C@H]1C[C@@H]2CC[C@H](P(C)C)[C@H]2O1: 0.482
C[C@H]1C[C@H]2CC[C@H](P(C)C)[C@H]2O1: 0.000
C[C@H]1C[C@H]2CC[C@@H](P(C)C)[C@H]2O1: 0.000
C[C@H]1C[C@H]2CC[C@@H](P(C)C)[C@@H]2O1: 0.483

### C6H10N2S (±0.018 eV)

CC(C)(C)c1ncsn1: 0.000
NCc1ccc(CN)s1: 0.663
Cc1nc(N(C)C)cs1: 0.549
CN(C)c1cscc1N: 0.876
CN(C)C(=S)CCC#N: 0.801
Cc1csc(N(C)C)n1: 0.455
CC(C)c1cnc(N)s1: 0.036
CC(C)c1cn[nH]c1S: 0.701
C=C(C)[C@](N)(C#N)CS: 1.044
CN[C@]1(C#N)CCSC1: 0.788
CC(C)(C)c1cnns1: 0.959
CC(C)(C)c1ncns1: 0.025

### C7H13NO2S (±0.02 eV)

C[S@](=O)[C@@H]1CC[C@H](C(N)=O)C1: 0.197
CS[C@H]1CCN(CO)C(=O)C1: 0.000

### C11H9F3O (±0.011 eV)

O=C[C@H](/C=C/C(F)F)c1ccc(F)cc1: 0.000
O=C[C@H](/C=C\C(F)F)c1ccc(F)cc1: 0.089